# Computed bonds broken and formed (gas phase, 298.15 K, bond dissociation enthalpies in kJ/mol, from a machine-learned potential, ±3 kJ/mol)

COC(=O)c1cccc(C(=O)CS)c1 + water, O -> methanol, CO + O=C(O)c1cccc(C(=O)CS)c1; broken C-O in COC(=O)c1cccc(C(=O)CS)c1 369, O-H in water, O 496; formed C-O in methanol, CO 384, O-H in O=C(O)c1cccc(C(=O)CS)c1 460; ΔH 865 - 844 = 21 kJ/mol